Geometry (calculated, gas phase, Å, at the energy minimum)

CS/C=C\[C@H]1C[C@H]1Cc1ccccc1, C13H16S:

30
CS/C=C\[C@H]1C[C@H]1Cc1ccccc1
H 0.787 -0.578 -0.436
C 0.467 -2.277 -1.701
S 1.560 -0.530 2.612
C 0.181 -1.003 -1.224
C 3.116 -0.498 3.520
H 3.149 -1.407 4.115
H -0.088 -3.831 -3.079
H -2.009 1.537 -1.828
H 1.294 -2.832 -1.281
H 3.161 0.364 4.180
H -1.412 3.224 0.581
C -1.371 -2.118 -3.240
C -1.216 1.102 -1.217
H -0.892 0.670 2.249
C 0.708 1.618 1.157
H -2.597 2.430 1.714
C -0.709 1.285 1.378
H 2.758 1.255 1.493
C -0.309 -2.839 -2.711
C -1.765 2.310 1.038
H -0.349 1.760 -1.309
H -2.484 -0.284 -3.176
H -2.428 0.312 0.420
C 1.738 0.940 1.681
H 0.939 2.477 0.539
H -1.982 -2.546 -4.022
C -0.883 -0.268 -1.751
C -1.654 -0.842 -2.761
H 3.960 -0.491 2.835
C -1.670 1.060 0.223

Rotational constants (GHz): 0.860, 0.370, 0.275

CS/C=C\[C@H]1C[C@@H]1Cc1ccccc1, C13H16S:

30
CS/C=C\[C@H]1C[C@@H]1Cc1ccccc1
C 0.876 -0.841 1.363
C -1.840 -2.837 -3.231
H -1.449 -3.851 -3.210
H -0.342 2.317 0.220
C 0.390 -1.715 2.328
H -1.666 -2.404 -4.213
H 1.824 2.415 -1.986
H -2.906 -2.864 -3.016
C 0.187 -1.274 3.632
C -1.805 -0.379 -2.099
C 1.635 1.448 0.623
H 0.167 3.172 -2.060
H 0.169 -2.739 2.060
C 1.163 0.487 1.683
C 0.793 2.386 -1.664
C -1.242 0.810 -1.847
H 2.077 2.326 1.098
C 0.956 0.917 2.992
H 1.028 -1.195 0.352
H -2.857 -0.446 -2.347
C 0.165 1.022 -1.485
S -0.965 -1.910 -1.957
C 0.508 1.877 -0.286
H -0.191 -1.953 4.383
H 2.417 0.985 0.017
H -1.878 1.687 -1.888
H 1.178 1.944 3.254
H 0.320 0.396 4.974
H 0.816 0.174 -1.653
C 0.472 0.045 3.962

Rotational constants (GHz): 0.826, 0.380, 0.281

CS/C=C\[C@H]1C[C@H]1N, C6H11NS:

19
CS/C=C\[C@H]1C[C@H]1N
H 1.158 2.664 -1.219
H -1.369 -1.488 -1.464
H -3.830 -0.721 -0.096
N 1.880 1.999 -0.976
C 1.695 1.511 0.363
H 1.639 2.234 1.170
C 0.166 -0.330 -0.612
C -3.454 -1.674 0.268
H 2.857 -0.287 -0.113
H 2.734 0.049 1.681
C -0.952 -1.064 -0.559
S -1.784 -1.499 0.922
H -3.474 -2.413 -0.529
H -4.081 -2.019 1.086
C 0.822 0.289 0.548
H 0.634 -0.174 -1.575
H 0.259 0.256 1.471
H 2.770 2.468 -1.062
C 2.329 0.200 0.693

Rotational constants (GHz): 4.781, 0.714, 0.673

CS/C=C\[C@H]1C[C@@H]1N, C6H11NS:

19
CS/C=C\[C@H]1C[C@@H]1N
H -1.990 -0.537 0.466
H -1.865 1.222 -2.070
H 0.141 -0.180 -1.698
H 3.364 0.866 1.400
H 2.575 0.485 2.955
C -0.714 1.241 0.451
C -0.806 -0.593 -1.364
S 1.345 -0.418 1.086
H -2.942 -0.233 -1.782
H -0.289 -2.493 -0.903
H 3.457 -0.769 2.071
C -2.011 0.273 -1.575
C -1.431 0.116 -0.194
H -0.931 -2.334 -2.393
C 0.484 1.104 1.032
N -1.003 -2.015 -1.437
H 0.977 1.940 1.511
C 2.826 0.109 1.966
H -1.186 2.216 0.476

Rotational constants (GHz): 3.338, 0.997, 0.806

CS/C=C/[C@H]1C[C@@H]1Oc1ccccc1, C12H14OS:

28
CS/C=C/[C@H]1C[C@@H]1Oc1ccccc1
C -0.912 1.276 0.462
H -1.460 0.703 -0.274
H -0.867 3.408 1.134
H 1.124 1.410 -3.874
C 0.292 1.990 -0.096
H -2.509 -2.803 4.706
H -1.495 3.160 -0.567
C 2.082 -1.485 -1.515
C 2.343 -1.602 -2.872
S -1.032 -1.282 3.668
H -0.404 1.309 2.596
C 1.996 -0.557 -3.727
C 1.143 0.698 -1.861
C -0.851 0.703 1.815
O 0.551 1.866 -1.461
H 2.344 -2.289 -0.842
C -0.912 2.779 0.257
H 2.192 -0.635 -4.787
C -1.279 -0.530 2.109
H -1.740 -1.150 1.345
H 1.176 2.063 0.528
C 1.399 0.589 -3.228
H 1.271 -0.271 0.060
C 1.479 -0.339 -0.997
H -2.730 -2.829 2.951
H -3.425 -1.502 3.918
H 2.810 -2.495 -3.263
C -2.585 -2.185 3.815

Rotational constants (GHz): 0.983, 0.285, 0.232

CS/C=C\[C@H]1C[C@@H]1[SiH3], C6H12SSi:

20
CS/C=C\[C@H]1C[C@@H]1[SiH3]
H 2.481 1.449 -0.226
H 0.618 -2.834 -0.353
H -0.933 -0.171 -0.525
H -2.550 -0.487 2.650
C -0.298 -2.267 -0.261
C -0.615 -1.673 1.090
H 0.148 -1.827 1.844
C 1.173 -0.185 -0.011
H -2.805 -2.841 2.283
C -0.167 -0.785 -0.068
H 2.120 3.819 -0.951
C 1.464 1.088 -0.304
H -1.116 -2.622 -0.870
H 1.983 -0.830 0.313
H 1.768 3.002 -2.497
C 1.334 3.456 -1.610
S 0.269 2.291 -0.744
Si -2.368 -1.572 1.665
H 0.708 4.293 -1.907
H -3.213 -1.302 0.483

Rotational constants (GHz): 3.103, 0.577, 0.517